**Electron affinities of radicals, calculated (isolated molecules, 298.15 K, ±2 kJ/mol)**

{"radical": "C=C[C](C#N)NC=CC", "anion": "C=C[C-](C#N)NC=CC", "electron_affinity_kj_per_mol": 144}
{"radical": "C=CC(C#N)[N]C=CC", "anion": "C=CC(C#N)[N-]C=CC", "electron_affinity_kj_per_mol": 167}
{"radical": "N#C[C]1CC(=O)N(S)C1", "anion": "N#C[C-]1CC(=O)N(S)C1", "electron_affinity_kj_per_mol": 187}
{"radical": "C=CNC(=O)[N]P(C)C", "anion": "C=CNC(=O)[N-]P(C)C", "electron_affinity_kj_per_mol": 241}
{"radical": "N#CC1[CH]C(=O)N(S)C1", "anion": "N#CC1[CH-]C(=O)N(S)C1", "electron_affinity_kj_per_mol": 243}
{"radical": "C=C[N]C(=O)NP(C)C", "anion": "C=C[N-]C(=O)NP(C)C", "electron_affinity_kj_per_mol": 243}
{"radical": "N#CC1CC(=O)N([S])C1", "anion": "N#CC1CC(=O)N([S-])C1", "electron_affinity_kj_per_mol": 243}